**Enthalpies of isomers, calculated (gas phase, 298.15 K)**

C12H15NO2 (±0.011 eV)

isomer: enthalpy above the lowest of these (eV)
COc1ccc(C/N=C\CC(C)=O)cc1: 0.102
COc1ccc(C/N=C/CC(C)=O)cc1: 0.000

C4H6N4O6S (±0.011 eV)

NS(=O)(=O)[C@H](O)Oc1nonc1/C=N\O: 0.049
NS(=O)(=O)[C@H](O)Oc1nonc1/C=N/O: 0.000

C5H8ClF (±0.007 eV)

F[C@H]1CC[C@H](Cl)C1: 0.000
F[C@H]1CC[C@@H](Cl)C1: 0.052

C13H15N5O2 (±0.04 eV)

CN(C)c1cccc(COc2cnncn2)c1C(N)=O: 0.147
C[C@H](/C=C/c1nc[nH]n1)c1cnccc1/C(CO)=N/O: 1.339
C[C@H]1Cc2ccnc([C@H](O)c3ncn[nH]3)c2[C@@H]1/C=N/O: 0.479
O=C(O[C@H]1CCCCc2cccnc2C1)c1nn[nH]n1: 0.000